Proton affinities (calculated, gas phase, 298.15 K, ±1.9 kJ/mol)

**CSCC(=O)OCBr**

| ion formed | atom | proton affinity (kJ/mol) |
| --- | --- | --- |
| CSCC(=[OH+])OCBr | O | 824.9 |
| C[SH+]CC(=O)OCBr | S | 814.7 |
| CSCC(=O)[OH+]CBr | O | 753.4 |

**ON=Cc1cnon1**

| ion formed | atom | proton affinity (kJ/mol) |
| --- | --- | --- |
| O[NH+]=Cc1cnon1 | N | 811.5 |
| ON=Cc1cno[nH+]1 | N | 794.8 |
| ON=Cc1c[nH+]on1 | N | 783.7 |

**CCC(Cl)=C=O**

| ion formed | atom | proton affinity (kJ/mol) |
| --- | --- | --- |
| CCC(Cl)=C=[OH+] | O | 673.1 |

**N#CCSCC(F)(F)F**

| ion formed | atom | proton affinity (kJ/mol) |
| --- | --- | --- |
| [NH+]#CCSCC(F)(F)F | N | 779.0 |
| N#CC[SH+]CC(F)(F)F | S | 726.5 |

**CSC(C)CC(F)(F)F**

| ion formed | atom | proton affinity (kJ/mol) |
| --- | --- | --- |
| C[SH+]C(C)CC(F)(F)F | S | 832.4 |

**CC(=O)NC(=O)C=O**

| ion formed | atom | proton affinity (kJ/mol) |
| --- | --- | --- |
| CC(=[OH+])NC(=O)C=O | O | 837.9 |
| CC(=O)NC(=[OH+])C=O | O | 825.1 |

**C#CC1CN1C=O**

| ion formed | atom | proton affinity (kJ/mol) |
| --- | --- | --- |
| C#CC1CN1C=[OH+] | O | 848.2 |

**FC(F)(F)CC#CCS**

| ion formed | atom | proton affinity (kJ/mol) |
| --- | --- | --- |
| FC(F)(F)CC#CC[SH2+] | S | 775.3 |